Geometry and vibrations of [C-]#[N+]CNC(C)=O, C4H6N2O (computed, gas phase, Å, at the energy minimum)

13
[C-]#[N+]CNC(C)=O
C 2.0924 -2.0825 -1.6392
N 1.6894 -1.6105 -0.6466
C 1.2141 -1.0033 0.5609
N 0.4794 0.1970 0.3120
C -0.8879 0.1554 0.1753
C -1.5307 1.4443 -0.2618
O -1.5229 -0.8521 0.4036
H 2.0754 -0.7985 1.1900
H 0.5466 -1.7019 1.0561
H 0.9749 1.0056 -0.0165
H -0.8523 2.2934 -0.2240
H -2.3914 1.6349 0.3726
H -1.8870 1.3181 -1.2824

Vibrational wavenumbers, cm⁻¹: 18, 49, 86, 207, 237, 297, 398, 455, 548, 609, 659, 865, 938, 1007, 1060, 1098, 1153, 1267, 1329, 1405, 1419, 1480, 1488, 1497, 1546, 1774, 2182, 3061, 3101, 3142, 3159, 3161, 3656
Zero-point energy: 63.4 kcal/mol
Entropy at 298.15 K (vibrations below 60 cm^-1 counted as 60): 372.6 J/(mol K)
Rotational constants (GHz): 6.039, 1.514, 1.468